# Effects of one substituent (computed, isolated molecules, 298.15 K, machine-learned potential, ±0.5 kcal/mol)

## Bond dissociation enthalpy

substituent: molecule; product; bond dissociation enthalpy (kcal/mol)
aminomethyl: CC(C)(C)C(CO)CCN; CC(C)(C)C([CH]O)CCN + [H]; 92.7
isopropyl: CC(C)CC(CO)C(C)(C)C; CC(C)CC([CH]O)C(C)(C)C + [H]; 93.0
hydroxy: CC(C)(C)C(CO)CO; CC(C)(C)C([CH]O)CO + [H]; 93.5
trifluoromethyl: CC(C)(C)C(CO)CC(F)(F)F; CC(C)(C)C([CH]O)CC(F)(F)F + [H]; 93.9
H: CC(CO)C(C)(C)C; CC([CH]O)C(C)(C)C + [H]; 94.5

## Deprotonation enthalpy

substituent: molecule; product; deprotonation enthalpy (kcal/mol)
nitro: O=[N+]([O-])CCCBr; O=[N+]([O-])[CH-]CCBr; 346.8
formyl: O=CCCCBr; O=C[CH-]CCBr; 354.5
methylsulfonyl: CS(=O)(=O)CCCBr; CS(=O)(=O)[CH-]CCBr; 358.4
carboxy: O=C(O)CCCBr; O=C(O)[CH-]CCBr; 359.0
methylsulfinyl: CS(=O)CCCBr; CS(=O)[CH-]CCBr; 366.6

## Proton affinity

substituent: molecule; product; proton affinity (kcal/mol)
methyl: CCOc1cccc(F)c1; CC[OH+]c1cccc(F)c1; 186.9
formyl: O=CCOc1cccc(F)c1; O=CC[OH+]c1cccc(F)c1; 187.5
ethyl: CCCOc1cccc(F)c1; CCC[OH+]c1cccc(F)c1; 188.6
phenyl: Fc1cccc(OCc2ccccc2)c1; Fc1cccc([OH+]Cc2ccccc2)c1; 192.0
benzyl: Fc1cccc(OCCc2ccccc2)c1; Fc1cccc([OH+]CCc2ccccc2)c1; 196.1